Conformers, computed (isolated molecules, atoms numbered as in the SMILES, hydrogens last, ±0.1 kcal/mol)

CCOc1nc(OC)ncc1Br:

conformer: shape, ΔE (kcal/mol)
1: C1-C2-O3-C4 179°; C2-O3-C4-N5 0°; N5-C6-O7-C8 180°, 0.00
2: C1-C2-O3-C4 -82°; C2-O3-C4-N5 -2°; N5-C6-O7-C8 -180°, 0.31
3: C1-C2-O3-C4 -180°; C2-O3-C4-N5 0°; N5-C6-O7-C8 0°, 1.17
4: C1-C2-O3-C4 -83°; C2-O3-C4-N5 -1°; N5-C6-O7-C8 1°, 1.58

CC#C/C=C(\O)CC#CC:

1: C4-C5-O6-H15 0°; C4-C5-C7-C8 0°, 0.00
2: C4-C5-O6-H15 -1°; C4-C5-C7-C8 115°, 1.46
3: C4-C5-O6-H15 -1°; C4-C5-C7-C8 115°, 1.48
4: C4-C5-O6-H15 1°; C4-C5-C7-C8 -115°, 1.49
5: C4-C5-O6-H15 163°; C4-C5-C7-C8 -140°, 4.16